Computed geometry (isolated molecules, Å, at the energy minimum)

**C=Cc1cc2ccnnc2cc1OCC(C)=O, C13H12N2O2**

Rotational constants (GHz): 0.625, 0.368, 0.251

29
C13H12N2O2
H 0.81 2.11 -2.23
O 1.62 0.06 -1.23
H 3.09 -0.82 -0.04
C -2.15 0.30 3.78
N -0.34 -0.91 3.03
C 2.09 -2.37 -1.15
C -0.34 -0.17 1.89
H -2.84 0.42 4.60
H 3.35 -0.78 -1.79
C -1.27 0.86 1.64
H 0.93 -2.08 -2.92
H 1.35 -1.26 1.17
O 2.73 -3.26 -0.65
H -2.97 1.86 2.55
C -0.25 1.29 -0.52
N -1.23 -0.68 3.95
C -1.20 1.58 0.43
C 0.66 -0.46 0.93
C 2.60 -0.94 -1.01
C -2.22 1.09 2.66
C -0.17 2.01 -1.79
H -0.01 -2.15 -1.44
H -2.24 2.38 -2.06
H 0.69 -3.65 -2.09
C 0.71 0.25 -0.23
C 0.84 -2.59 -1.95
H -1.90 2.38 0.25
C -1.23 2.51 -2.43
H -1.11 3.05 -3.36

**C=Cc1cc2cscc2c(/N=C/c2ccccc2)n1, C16H12N2S**

Rotational constants (GHz): 0.522, 0.190, 0.142

31
C16H12N2S
C -1.22 -2.14 0.06
H 1.08 3.29 -1.20
H 4.72 0.33 -2.76
N 0.50 -0.50 -0.36
H 2.77 -0.62 -1.54
C -2.17 -0.53 2.08
C -0.63 -0.88 0.39
C 3.99 2.35 -2.66
C -2.84 -1.71 1.84
C -2.61 0.37 3.15
C -0.85 -3.05 -0.91
S -1.89 -4.39 -0.90
N -1.07 -0.12 1.35
H -2.38 2.14 4.26
H -0.02 -2.98 -1.59
H -3.68 -4.35 0.74
H -3.49 0.05 3.70
H -0.09 1.47 -0.24
C -2.01 1.52 3.46
C 2.97 3.18 -2.23
C -2.37 -2.56 0.81
C 1.81 1.28 -1.30
H 3.02 4.24 -2.41
H -3.69 -1.98 2.45
C -2.84 -3.79 0.38
H 4.84 2.76 -3.19
H -1.13 1.84 2.92
C 0.65 0.75 -0.58
C 1.88 2.65 -1.55
C 2.84 0.44 -1.74
C 3.92 0.97 -2.42

**C=Cc1cc2nnnc(CCO)c2c(C(F)(F)NO)c1CN, C13H15F2N5O2**

Rotational constants (GHz): 0.379, 0.245, 0.161

37
C13H15F2N5O2
H -2.46 1.97 -3.72
F -1.02 -2.64 0.18
C 0.79 1.33 -1.32
C 2.28 0.24 0.15
H -0.53 2.58 -2.45
H -2.65 -1.27 0.92
H 3.88 0.01 3.18
O 5.07 0.23 1.58
H -3.48 0.16 0.39
C -0.12 -1.76 0.72
N 1.86 1.95 -1.92
C -1.61 1.16 -1.25
C 0.94 0.31 -0.37
H -3.62 -0.84 -1.79
N -0.26 -1.63 2.13
C -0.48 1.75 -1.75
H 3.52 1.44 2.22
H -2.85 -2.17 -1.25
C -3.20 2.03 -2.93
C -0.23 -0.41 0.02
H 3.08 -1.40 1.25
N -3.45 -1.41 -0.97
H -3.72 1.70 -0.94
N 3.05 1.66 -1.55
H 1.83 -0.50 2.10
C 2.70 -0.40 1.45
H -1.13 -1.16 2.34
C -2.93 1.65 -1.68
O -0.37 -2.92 2.72
C -2.79 -0.62 0.06
H 4.97 0.55 0.67
C -1.49 0.04 -0.36
N 3.26 0.89 -0.46
H 0.45 -3.00 3.22
H -4.18 2.41 -3.20
F 1.08 -2.33 0.45
C 3.80 0.38 2.16

**C=Cc1cc[nH]c1B(O)O[Si](C)(C)C, C9H16BNO2Si**

Rotational constants (GHz): 1.175, 0.312, 0.268

30
C9H16BNO2Si
C -1.93 3.09 -0.28
H 2.18 -2.39 -0.89
H -3.73 2.80 -1.49
H 3.27 -1.04 -1.24
H -4.70 -0.90 -2.80
C -2.38 1.05 -1.15
Si 2.25 -0.81 0.99
N -0.94 2.23 0.07
O -0.45 -1.50 -0.38
H -5.00 0.69 -1.90
H 0.87 -2.65 1.90
C -3.01 -0.03 -1.90
C -2.85 2.39 -1.04
H 3.08 0.94 2.52
H -2.36 -0.82 -2.25
H 3.80 -2.34 -0.17
H -0.13 2.45 0.62
C 3.50 0.37 1.70
C -4.30 -0.08 -2.22
H -1.92 4.12 0.02
C 2.94 -1.73 -0.46
H -1.34 -1.64 -0.71
H 4.37 -0.17 2.08
C -1.18 0.97 -0.44
H 2.46 -2.60 2.67
H 3.85 1.07 0.94
H 1.22 -1.45 3.15
C 1.64 -1.99 2.30
O 0.98 0.15 0.49
B -0.19 -0.18 -0.11